Calculated bonds broken and formed (gas phase, 298.15 K, bond dissociation enthalpies in kJ/mol, ±2 kJ/mol):

C#CC=CC(O)C(F)F + [H][H] → FCF + C#CC=CCO; broken C-C in C#CC=CC(O)C(F)F 303.1, H-H in [H][H] 435.4; formed C-H in FCF 425.1, C-H in C#CC=CCO 318.7; ΔH 738.5 - 743.8 = -5.3 kJ/mol

C#CCC(O)C=CN + S → C#CCC(O)S + C=CN; broken C-C in C#CCC(O)C=CN 421.7, S-H in S 380.5; formed C-S in C#CCC(O)S 301.8, C-H in C=CN 472.2; ΔH 802.2 - 774.0 = 28.2 kJ/mol